Calculated isomers of C13H27N3O (gas phase, 298.15 K, ±0.3 kcal/mol)

isomer,enthalpy above the lowest of these (kcal/mol)
CN[C@@H]1CCN[C@H]2C[C@@H](N(C)C)OCCC[C@@H]21,4.0
CN[C@@H]1CCN[C@@H]2C[C@@H](N(C)C)OCCC[C@H]12,0.0
CN[C@@H]1CCN[C@@H]2C[C@H](N(C)C)OCCC[C@H]12,4.3
CN[C@@H]1CCN[C@@H]2C[C@H](N(C)C)OCCC[C@@H]12,2.9